## Effects of one substituent, computed (isolated molecules, 298.15 K, machine-learned potential, ±0.019 eV)

### Deprotonation enthalpy

substituent    molecule                          product                              deprotonation enthalpy (eV)
nitro          O=CC(NC(=O)c1ccccc1)[N+](=O)[O-]  O=CC([N-]C(=O)c1ccccc1)[N+](=O)[O-]  14.410
carbamoyl      NC(=O)C(C=O)NC(=O)c1ccccc1        NC(=O)C(C=O)[N-]C(=O)c1ccccc1        14.581
fluoro         O=CC(F)NC(=O)c1ccccc1             O=CC(F)[N-]C(=O)c1ccccc1             14.655
acetoxy        CC(=O)OC(C=O)NC(=O)c1ccccc1       CC(=O)OC(C=O)[N-]C(=O)c1ccccc1       14.679
vinyl          C=CC(C=O)NC(=O)c1ccccc1           C=CC(C=O)[N-]C(=O)c1ccccc1           14.861
aminomethyl    NCC(C=O)NC(=O)c1ccccc1            NCC(C=O)[N-]C(=O)c1ccccc1            14.886
ethyl          CCC(C=O)NC(=O)c1ccccc1            CCC(C=O)[N-]C(=O)c1ccccc1            14.939
dimethylamino  CN(C)C(C=O)NC(=O)c1ccccc1         CN(C)C(C=O)[N-]C(=O)c1ccccc1         14.945

### Oxime formation with NO

substituent     molecule               product                     reaction enthalpy (eV)
H               O=CCC=O                O=CCC=NO + O                -0.652
bromo           O=CCC(=O)Br            O=C(Br)CC=NO + O            -0.638
chloro          O=CCC(=O)Cl            O=C(Cl)CC=NO + O            -0.635
methylsulfonyl  CS(=O)(=O)C(=O)CC=O    CS(=O)(=O)C(=O)CC=NO + O    -0.634
nitro           O=CCC(=O)[N+](=O)[O-]  O=C(CC=NO)[N+](=O)[O-] + O  -0.629
dimethylamino   CN(C)C(=O)CC=O         CN(C)C(=O)CC=NO + O         -0.583
methylthio      CSC(=O)CC=O            CSC(=O)CC=NO + O            -0.580
acetoxy         CC(=O)OC(=O)CC=O       CC(=O)OC(=O)CC=NO + O       -0.579

### Proton affinity

substituent  molecule           product                 proton affinity (eV)
cyano        CC(N)(O)CC#N       CC([NH3+])(O)CC#N       9.039
4-pyridyl    CC(N)(O)Cc1ccncc1  CC([NH3+])(O)Cc1ccncc1  9.393
H            CC(C)(N)O          CC(C)([NH3+])O          9.422
ethynyl      C#CCC(C)(N)O       C#CCC(C)([NH3+])O       9.454
methyl       CCC(C)(N)O         CCC(C)([NH3+])O         9.483
carboxy      CC(N)(O)CC(=O)O    CC([NH3+])(O)CC(=O)O    9.549
hydroxy      CC(N)(O)CO         CC([NH3+])(O)CO         9.552
phenyl       CC(N)(O)Cc1ccccc1  CC([NH3+])(O)Cc1ccccc1  9.665